## Computed conformers (gas phase, atoms numbered as in the SMILES, hydrogens last, machine-learned potential, ±0.1 kcal/mol)

### CC(=O)[C@@H](CO[C@H]1SC[C@@H](C#N)[C@@H](C(C)C)S1)P(C)C

conformer: shape, ΔE (kcal/mol)
1: C1-C2-C4-C5 125°; C2-C4-C5-O6 -68°; C4-C5-O6-C7 -176°; C5-O6-C7-S8 -57°; C10-C13-C14-C15 -173°, 0.00
2: C1-C2-C4-C5 -45°; C2-C4-C5-O6 -58°; C4-C5-O6-C7 178°; C5-O6-C7-S8 172°; C10-C13-C14-C15 -173°, 0.07
3: C1-C2-C4-C5 144°; C2-C4-C5-O6 -71°; C4-C5-O6-C7 163°; C5-O6-C7-S8 70°; C10-C13-C14-C15 -48°; O6 on C7 equatorial; C11 on C10 axial; C14 on C13 equatorial, 0.73
4: C1-C2-C4-C5 -48°; C2-C4-C5-O6 -49°; C4-C5-O6-C7 -54°; C5-O6-C7-S8 178°; C10-C13-C14-C15 -48°; O6 on C7 equatorial; C11 on C10 axial; C14 on C13 equatorial, 0.76
5: C1-C2-C4-C5 155°; C2-C4-C5-O6 -157°; C4-C5-O6-C7 -179°; C5-O6-C7-S8 78°; C10-C13-C14-C15 -49°; O6 on C7 equatorial; C11 on C10 axial; C14 on C13 equatorial, 1.82

### CC(=O)[C@@H](COc1nc(C#N)n[nH]1)[C@@H]1CCCN1

1: C1-C2-C4-C5 88°; C2-C4-C5-O6 -166°; C4-C5-O6-C7 77°; C5-O6-C7-N8 5°; C2-C4-C14-C15 169°, 0.00
2: C1-C2-C4-C5 106°; C2-C4-C5-O6 -172°; C4-C5-O6-C7 77°; C5-O6-C7-N8 3°; C2-C4-C14-C15 171°, 0.16
3: C1-C2-C4-C5 154°; C2-C4-C5-O6 -69°; C4-C5-O6-C7 -79°; C5-O6-C7-N8 5°; C2-C4-C14-C15 -58°, 0.81
4: C1-C2-C4-C5 150°; C2-C4-C5-O6 -66°; C4-C5-O6-C7 175°; C5-O6-C7-N8 4°; C2-C4-C14-C15 -68°, 0.88
5: C1-C2-C4-C5 -78°; C2-C4-C5-O6 -51°; C4-C5-O6-C7 -73°; C5-O6-C7-N8 -14°; C2-C4-C14-C15 173°, 0.97

### CC(=O)[C@@H](COc1nc(C#N)n[nH]1)[C@H]1CCCN1

1: C1-C2-C4-C5 142°; C2-C4-C5-O6 -67°; C4-C5-O6-C7 -79°; C5-O6-C7-N8 0°; C2-C4-C14-C15 -59°, 0.00
2: C1-C2-C4-C5 144°; C2-C4-C5-O6 177°; C4-C5-O6-C7 77°; C5-O6-C7-N8 0°; C2-C4-C14-C15 -64°, 0.45
3: C1-C2-C4-C5 142°; C2-C4-C5-O6 180°; C4-C5-O6-C7 77°; C5-O6-C7-N8 -1°; C2-C4-C14-C15 -53°, 0.45
4: C1-C2-C4-C5 142°; C2-C4-C5-O6 -65°; C4-C5-O6-C7 178°; C5-O6-C7-N8 5°; C2-C4-C14-C15 -64°, 0.53
5: C1-C2-C4-C5 138°; C2-C4-C5-O6 -70°; C4-C5-O6-C7 178°; C5-O6-C7-N8 5°; C2-C4-C14-C15 165°, 1.10

### CC(=O)[C@@H](C[Si](C)(C)C)Oc1oncc1[N+](=O)[O-]

1: C1-C2-C4-C5 -146°; C2-C4-C5-Si6 75°; C4-C5-Si6-C7 -165°; C2-C4-O10-C11 161°; C4-O10-C11-O12 -6°, 0.00
2: C1-C2-C4-C5 64°; C2-C4-C5-Si6 171°; C4-C5-Si6-C7 157°; C2-C4-O10-C11 65°; C4-O10-C11-O12 13°, 0.09
3: C1-C2-C4-C5 55°; C2-C4-C5-Si6 74°; C4-C5-Si6-C7 82°; C2-C4-O10-C11 65°; C4-O10-C11-O12 22°, 0.40
4: C1-C2-C4-C5 -91°; C2-C4-C5-Si6 -65°; C4-C5-Si6-C7 82°; C2-C4-O10-C11 69°; C4-O10-C11-O12 1°, 0.93
5: C1-C2-C4-C5 74°; C2-C4-C5-Si6 55°; C4-C5-Si6-C7 -77°; C2-C4-O10-C11 45°; C4-O10-C11-O12 -158°, 1.25

### CC(=O)[C@@H](Cc1ccccc1)Cc1cccc2c1C[C@@H](N)[C@H]2C#N

1: C1-C2-C4-C5 127°; C2-C4-C5-C6 -177°; C4-C5-C6-C7 -105°; C2-C4-C12-C13 58°; C4-C12-C13-C14 76°, 0.00
2: C1-C2-C4-C5 113°; C2-C4-C5-C6 -61°; C4-C5-C6-C7 98°; C2-C4-C12-C13 64°; C4-C12-C13-C14 -95°, 0.70
3: C1-C2-C4-C5 117°; C2-C4-C5-C6 -174°; C4-C5-C6-C7 73°; C2-C4-C12-C13 70°; C4-C12-C13-C14 -99°, 0.73
4: C1-C2-C4-C5 113°; C2-C4-C5-C6 -60°; C4-C5-C6-C7 98°; C2-C4-C12-C13 178°; C4-C12-C13-C14 101°, 1.04
5: C1-C2-C4-C5 -39°; C2-C4-C5-C6 -170°; C4-C5-C6-C7 71°; C2-C4-C12-C13 65°; C4-C12-C13-C14 78°, 2.07

### CC(=O)[C@@H](Cc1ccccn1)c1nc(S(N)(=O)=O)n[nH]1

1: C1-C2-C4-C5 54°; C2-C4-C5-C6 67°; C4-C5-C6-C7 101°; C2-C4-C12-N13 -177°; N13-C14-S15-N16 180°; hydrogen bond N20-H···O3 2.01 Å, 0.00
2: C1-C2-C4-C5 -154°; C2-C4-C5-C6 54°; C4-C5-C6-C7 -108°; C2-C4-C12-N13 78°; N13-C14-S15-N16 179°; hydrogen bond N20-H···N11 1.86 Å, 0.51
3: C1-C2-C4-C5 -154°; C2-C4-C5-C6 50°; C4-C5-C6-C7 -115°; C2-C4-C12-N13 84°; N13-C14-S15-N16 69°; hydrogen bond N20-H···N11 1.87 Å, 1.92
4: C1-C2-C4-C5 161°; C2-C4-C5-C6 -151°; C4-C5-C6-C7 107°; C2-C4-C12-N13 24°; N13-C14-S15-N16 178°; hydrogen bond N20-H···N11 1.88 Å, 2.27